Computed proton affinities of NC1CCCC(F)C1 (gas phase, 298.15 K, machine-learned potential, ±0.5 kcal/mol):

ion formed: atom | proton affinity (kcal/mol)
[NH3+]C1CCCC(F)C1: N | 225.3